## Isomers (calculated, gas phase, 298.15 K)

### C10H11F3OS2 (±0.7 kcal/mol)

| isomer | relative enthalpy (kcal/mol) |
| --- | --- |
| FC(F)(F)OCSSCCc1ccccc1 | 0.0 |
| COCSSCc1ccc(C(F)(F)F)cc1 | 8.4 |
| C[S@](=O)CSCc1ccc(C(F)(F)F)cc1 | 14.6 |

### C13H17N3O2 (±0.3 kcal/mol)

| isomer | relative enthalpy (kcal/mol) |
| --- | --- |
| CC(=O)N[C@H]1[N@](C)[C@@]1(C)C(=O)Nc1ccccc1 | 0.0 |
| CC(=O)N[C@H]1[N@](C)[C@]1(C)C(=O)Nc1ccccc1 | 0.8 |
| CC(=O)N[C@H]1[N@@](C)[C@@]1(C)C(=O)Nc1ccccc1 | 2.4 |
| CC(=O)N[C@H]1[N@@](C)[C@]1(C)C(=O)Nc1ccccc1 | 2.5 |